# Vibrations of CC(C)(C)c1ccoc1NC(=O)[C@H]1CCC[C@H](/C=N\O)C1, C16H24N2O3, calculated (gas phase, harmonic)

Frequencies (harmonic, cm-1): 17, 32, 38, 47, 56, 64, 100, 133, 148, 166, 184, 201, 230, 244, 262, 282, 287, 308, 312, 323, 332, 343, 366, 389, 397, 420, 448, 454, 478, 502, 530, 549, 578, 611, 638, 656, 679, 709, 724, 756, 798, 833, 842, 856, 869, 870, 897, 907, 910, 929, 937, 941, 948, 954, 962, 1015, 1028, 1048, 1054, 1058, 1062, 1081, 1097, 1120, 1166, 1169, 1186, 1198, 1207, 1248, 1252, 1258, 1269, 1288, 1299, 1315, 1320, 1324, 1344, 1350, 1369, 1374, 1382, 1391, 1399, 1402, 1408, 1416, 1427, 1432, 1453, 1484, 1488, 1489, 1492, 1496, 1499, 1509, 1510, 1512, 1528, 1553, 1666, 1704, 1759, 3021, 3028, 3030, 3030, 3031, 3034, 3047, 3059, 3066, 3081, 3090, 3098, 3102, 3106, 3106, 3109, 3112, 3114, 3123, 3157, 3263, 3290, 3597, 3845
Zero-point energy: 1016.1 kJ/mol
Entropy at 298.15 K (vibrations below 60 cm^-1 counted as 60): 623.6 J/(mol K)
Rotational constants (GHz): 0.432, 0.220, 0.181